## Computed geometry (gas phase, Å, at the energy minimum)

### Nc1ccccc1CC(=O)[C@H]1CCCC[C@@H]2CCSC[C@@H]2C1, C19H27NOS

49
C19H27NOS
C -1.02 -0.57 0.15
H 2.30 0.37 -4.05
H 0.44 -4.08 -0.84
H -3.86 1.34 -0.65
H 0.02 -0.02 -3.18
H 4.03 -1.38 -3.75
C -2.52 -0.15 0.09
C -0.71 2.55 0.29
H -2.36 1.21 -1.55
N 1.12 -4.14 -1.59
H -0.42 3.59 0.12
H -1.29 -3.18 -2.09
H -2.67 2.50 1.20
H -0.37 1.62 4.29
H -2.94 -0.21 1.10
H 1.86 2.96 3.48
H -0.24 1.99 -0.52
C 3.03 -1.53 -3.37
C 1.43 -2.94 -2.20
C -0.95 -2.17 -1.86
C -2.24 2.44 0.20
H 3.48 -3.47 -2.58
C 0.78 -0.77 -3.05
H -0.47 -0.14 4.20
C 1.44 2.16 1.52
H -2.62 3.32 -0.33
C 0.45 -1.95 -2.39
H 3.22 2.09 2.77
H 1.77 1.33 0.90
H -0.48 0.03 -0.58
S 1.72 0.59 3.79
C 2.72 -2.71 -2.71
H 1.92 -4.69 -1.32
H 1.75 3.09 1.02
C -0.07 0.75 3.70
C -0.08 2.16 1.64
H -3.07 -0.89 -0.50
H -1.70 1.00 2.40
H 0.68 -0.64 1.44
C -0.39 -0.44 1.53
C 2.13 2.10 2.88
C -0.62 0.87 2.28
O -0.79 -2.95 0.39
C 2.06 -0.55 -3.54
C -0.92 -2.00 -0.35
H -0.79 -1.25 2.14
H -1.62 -1.45 -2.31
H -0.36 2.96 2.34
C -2.78 1.22 -0.53

Rotational constants (GHz): 0.349, 0.171, 0.157

### Nc1ccccc1CCC[C@H]1CC[C@H]2NCCC[C@H]2C1, C18H28N2

48
C18H28N2
H -1.30 3.07 -2.16
H 0.77 -1.80 -2.45
C 0.49 -1.73 2.72
C 1.17 -0.38 -0.89
H 1.43 -0.01 1.85
H 1.13 1.57 -4.27
C -1.59 -0.21 5.51
H 1.45 -2.25 2.85
H -0.87 -0.22 -1.49
C 0.63 -0.71 1.60
H -2.01 1.48 -2.36
H 2.17 -0.69 -4.20
H -1.00 1.19 -5.98
H -2.63 0.03 5.71
C 0.15 1.45 -2.36
H 2.08 -1.08 4.81
C 0.72 0.78 -3.61
C 0.71 -0.24 6.22
C -1.35 2.34 -4.20
H 2.46 -1.75 -1.96
H -2.29 2.84 -4.42
C -1.30 1.01 -4.94
H -2.29 0.56 -4.96
H -0.24 -2.50 2.43
H 0.87 2.22 -2.03
H -0.28 -0.11 1.54
N -0.38 0.08 -4.26
H 0.09 -2.02 -0.02
N -2.25 -1.13 3.37
C 1.58 -1.13 -2.16
H 2.74 0.46 -3.00
C 1.05 -0.83 5.01
C -1.25 -0.79 4.29
H 2.00 0.28 -0.60
H -0.92 0.52 7.41
H -0.39 1.02 -0.33
C 0.09 -1.12 4.03
C 1.88 -0.15 -3.29
H -1.96 -1.10 2.41
H 1.46 -0.04 6.96
C -1.20 2.13 -2.70
H 1.80 -2.00 0.36
C -0.63 0.07 6.47
H -3.10 -0.61 3.51
H -0.56 3.00 -4.55
C -0.06 0.46 -1.21
C 0.93 -1.36 0.25
H -0.02 -0.59 -4.92

Rotational constants (GHz): 0.780, 0.119, 0.111

### Nc1ccccc1CCC[C@H]1CC[C@@H]2NCCC[C@@H]2C1, C18H28N2

48
C18H28N2
C 2.65 -1.08 -0.13
H -5.74 2.85 2.28
H 3.62 -1.32 -4.45
H -2.60 2.57 0.70
H -2.87 -1.96 3.62
H 2.82 0.75 -2.35
C -0.69 1.71 1.11
N -4.74 2.79 2.32
C 4.57 -1.41 -2.54
C 3.86 -0.63 -3.63
C -2.92 1.17 2.29
H -1.44 -0.36 2.44
H 3.31 -0.22 -0.32
H -0.11 0.09 -2.63
H 1.50 -0.01 1.35
C 1.68 -1.09 -2.46
H -0.10 2.59 0.82
H -6.09 0.87 3.51
C 2.57 -0.02 -3.09
C 1.32 -0.58 0.43
H 4.92 -0.70 -1.77
H 3.16 -1.70 0.61
H -1.39 -0.10 0.17
C -4.25 1.51 2.60
C 2.45 -1.89 -1.41
H -0.16 1.25 1.94
H 4.16 -2.99 -1.32
H 4.52 0.14 -4.03
N 3.67 -2.43 -2.00
C -4.58 -0.65 3.63
H -1.29 1.28 -0.89
H 1.42 -1.80 -3.26
H 1.83 -2.76 -1.14
C -3.27 -0.99 3.34
H -0.29 -1.36 -1.66
H -5.22 -1.35 4.15
H -1.94 3.06 2.24
H 5.45 -1.91 -2.94
C -5.07 0.60 3.27
C 0.39 -0.53 -1.88
H -4.32 3.24 1.52
C -0.77 0.76 -0.08
H 0.69 -1.43 0.69
C -2.46 -0.08 2.67
C 0.58 0.28 -0.60
H 2.02 0.48 -3.89
C -2.06 2.19 1.58
H 1.20 1.16 -0.82

Rotational constants (GHz): 0.970, 0.118, 0.112